Computed reaction energies (gas phase, 298.15 K, machine-learned potential, ±2 kJ/mol)

| reaction | ΔH (kJ/mol) | ΔG (kJ/mol) |
| --- | --- | --- |
| C=C(C)C(=C)C + ClCl = C=C(C)C(=C)CCl + Cl | -111.3 | -111.2 |
| CC#CC1COC1=O + C = C#CC1COC1=O + CC | 32.4 | 33.5 |